Reaction enthalpies from bond strengths (computed, gas phase, 298.15 K, bond dissociation enthalpies in kJ/mol, machine-learned potential, ±3 kJ/mol)

CN(C)c1cc(N)cc([N+](=O)[O-])c1 + ClCl -> CN(C)c1cc(N)cc([N+](=O)[O-])c1Cl + Cl
Broken: C-H in CN(C)c1cc(N)cc([N+](=O)[O-])c1 481, Cl-Cl in ClCl 242
Formed: C-Cl in CN(C)c1cc(N)cc([N+](=O)[O-])c1Cl 372, H-Cl in Cl 431
ΔH = 723 - 803 = -80 kJ/mol